Conformers of O=C(O)c1ccc(-c2ccccc2)s1 (computed, isolated molecules, atoms numbered as in the SMILES, hydrogens last, ±0.004 eV)

conformer: shape, ΔE (eV)
1: O1-C2-O3-H15 0°; O1-C2-C4-C5 0°; C6-C7-C8-C9 -28°, 0.000
2: O1-C2-O3-H15 0°; O1-C2-C4-C5 -180°; C6-C7-C8-C9 0°, 0.013
3: O1-C2-O3-H15 -179°; O1-C2-C4-C5 -178°; C6-C7-C8-C9 -29°, 0.234
4: O1-C2-O3-H15 -176°; O1-C2-C4-C5 7°; C6-C7-C8-C9 -150°, 0.257